Conformers, computed (isolated molecules, atoms numbered as in the SMILES, hydrogens last, machine-learned potential, ±0.4 kJ/mol)

O=S(=O)(Nc1ccnnn1)C1(/C=N\c2cncnc2)CCCC1:

{"conformer": "1", "shape": "O1-S2-N4-C5 -19°; S2-N4-C5-C6 -13°; O1-S2-C11-C12 55°; S2-C11-C12-N13 -105°; C12-N13-C14-C15 -120°", "energy_above_the_lowest_kj_per_mol": 0.00}
{"conformer": "2", "shape": "O1-S2-N4-C5 -26°; S2-N4-C5-C6 8°; O1-S2-C11-C12 55°; S2-C11-C12-N13 117°; C12-N13-C14-C15 -77°", "energy_above_the_lowest_kj_per_mol": 1.88}
{"conformer": "3", "shape": "O1-S2-N4-C5 157°; S2-N4-C5-C6 -1°; O1-S2-C11-C12 164°; S2-C11-C12-N13 107°; C12-N13-C14-C15 118°", "energy_above_the_lowest_kj_per_mol": 3.25}
{"conformer": "4", "shape": "O1-S2-N4-C5 158°; S2-N4-C5-C6 -12°; O1-S2-C11-C12 60°; S2-C11-C12-N13 -106°; C12-N13-C14-C15 72°", "energy_above_the_lowest_kj_per_mol": 5.31}
{"conformer": "5", "shape": "O1-S2-N4-C5 163°; S2-N4-C5-C6 -33°; O1-S2-C11-C12 -62°; S2-C11-C12-N13 -171°; C12-N13-C14-C15 97°", "energy_above_the_lowest_kj_per_mol": 5.53}

c1coc(-c2ccc(-c3ccncc3)s2)c1:

{"conformer": "1", "shape": "O3-C4-C5-C6 1°; C7-C8-C9-C10 -20°", "energy_above_the_lowest_kj_per_mol": 0.00}
{"conformer": "2", "shape": "O3-C4-C5-C6 -7°; C7-C8-C9-C10 160°", "energy_above_the_lowest_kj_per_mol": 0.18}
{"conformer": "3", "shape": "O3-C4-C5-C6 -180°; C7-C8-C9-C10 179°", "energy_above_the_lowest_kj_per_mol": 1.54}

NC(=O)NS(=O)(=O)[C@@H]1CSc2snnc21:

{"conformer": "1", "shape": "H16-N1-C2-O3 6°; N1-C2-N4-S5 27°; C2-N4-S5-O6 -40°; N4-S5-C8-C9 68°; hydrogen bond N1-H···O6 2.03 Å", "energy_above_the_lowest_kj_per_mol": 0.00}
{"conformer": "2", "shape": "H16-N1-C2-O3 -163°; N1-C2-N4-S5 19°; C2-N4-S5-O6 -173°; N4-S5-C8-C9 -178°; hydrogen bond N1-H···O7 2.01 Å", "energy_above_the_lowest_kj_per_mol": 5.45}
{"conformer": "3", "shape": "H16-N1-C2-O3 8°; N1-C2-N4-S5 -8°; C2-N4-S5-O6 161°; N4-S5-C8-C9 170°; hydrogen bond N1-H···O7 2.00 Å", "energy_above_the_lowest_kj_per_mol": 7.39}
{"conformer": "4", "shape": "H16-N1-C2-O3 11°; N1-C2-N4-S5 -15°; C2-N4-S5-O6 31°; N4-S5-C8-C9 69°; hydrogen bond N1-H···O6 2.03 Å", "energy_above_the_lowest_kj_per_mol": 8.59}
{"conformer": "5", "shape": "H16-N1-C2-O3 158°; N1-C2-N4-S5 -11°; C2-N4-S5-O6 175°; N4-S5-C8-C9 -66°; hydrogen bond N1-H···O7 2.06 Å", "energy_above_the_lowest_kj_per_mol": 14.53}

CS[C@@H](C)CC(C)=O:

{"conformer": "1", "shape": "C1-S2-C3-C4 65°; S2-C3-C5-C6 167°; C3-C5-C6-C7 168°", "energy_above_the_lowest_kj_per_mol": 0.00}
{"conformer": "2", "shape": "C1-S2-C3-C4 166°; S2-C3-C5-C6 169°; C3-C5-C6-C7 167°", "energy_above_the_lowest_kj_per_mol": 0.40}
{"conformer": "3", "shape": "C1-S2-C3-C4 -73°; S2-C3-C5-C6 49°; C3-C5-C6-C7 57°", "energy_above_the_lowest_kj_per_mol": 1.53}
{"conformer": "4", "shape": "C1-S2-C3-C4 78°; S2-C3-C5-C6 70°; C3-C5-C6-C7 -126°", "energy_above_the_lowest_kj_per_mol": 1.56}
{"conformer": "5", "shape": "C1-S2-C3-C4 127°; S2-C3-C5-C6 64°; C3-C5-C6-C7 -143°", "energy_above_the_lowest_kj_per_mol": 1.90}

CC(=O)OCBC=O:

{"conformer": "1", "shape": "C1-C2-O4-C5 -179°; C2-O4-C5-B6 173°; O4-C5-B6-C7 -12°; C5-B6-C7-O8 -90°", "energy_above_the_lowest_kj_per_mol": 0.00}
{"conformer": "2", "shape": "C1-C2-O4-C5 -180°; C2-O4-C5-B6 -175°; O4-C5-B6-C7 -173°; C5-B6-C7-O8 81°", "energy_above_the_lowest_kj_per_mol": 2.83}

CC(C)[C@@H]1O[C@@H](/C=N/[C@@H]2CCCSC2)C[C@@H]1C(N)=O:

{"conformer": "1", "shape": "C1-C2-C4-O5 177°; O5-C6-C7-N8 115°; C7-N8-C9-C10 -126°; C15-C16-C17-N18 -56°; C16-C17-N18-H42 -172°; N8 on C9 equatorial; hydrogen bond N18-H···O5 2.16 Å", "energy_above_the_lowest_kj_per_mol": 0.00}
{"conformer": "2", "shape": "C1-C2-C4-O5 177°; O5-C6-C7-N8 -135°; C7-N8-C9-C10 -123°; C15-C16-C17-N18 -58°; C16-C17-N18-H42 -21°; N8 on C9 equatorial; hydrogen bond N18-H···O5 2.15 Å", "energy_above_the_lowest_kj_per_mol": 1.61}
{"conformer": "3", "shape": "C1-C2-C4-O5 177°; O5-C6-C7-N8 138°; C7-N8-C9-C10 8°; C15-C16-C17-N18 -55°; C16-C17-N18-H42 -21°; N8 on C9 equatorial; hydrogen bond N18-H···O5 2.18 Å", "energy_above_the_lowest_kj_per_mol": 9.14}
{"conformer": "4", "shape": "C1-C2-C4-O5 176°; O5-C6-C7-N8 -132°; C7-N8-C9-C10 64°; C15-C16-C17-N18 -59°; C16-C17-N18-H42 -20°; N8 on C9 equatorial; hydrogen bond N18-H···O5 2.16 Å", "energy_above_the_lowest_kj_per_mol": 14.07}
{"conformer": "5", "shape": "C1-C2-C4-O5 -80°; O5-C6-C7-N8 133°; C7-N8-C9-C10 -117°; C15-C16-C17-N18 151°; C16-C17-N18-H42 6°; N8 on C9 equatorial", "energy_above_the_lowest_kj_per_mol": 17.31}